Conformers, calculated (isolated molecules, atoms numbered as in the SMILES, hydrogens last, from a machine-learned potential, ±0.004 eV)

CO[C@H]1OO[C@H]2CCCC[C@@]12[Si](C)(C)C[C@@H](O)c1ccnnc1

conformer	shape	energy above the lowest (eV)
1	C1-O2-C3-O4 65°; C10-C11-Si12-C13 60°; C11-Si12-C15-C16 -95°; Si12-C15-C16-O17 58°; C15-C16-O17-H46 35°; hydrogen bond O17-H···O4 1.89 Å	0.000
2	C1-O2-C3-O4 63°; C10-C11-Si12-C13 -70°; C11-Si12-C15-C16 159°; Si12-C15-C16-O17 57°; C15-C16-O17-H46 -176°; O5 on C6 equatorial; Si12 on C11 equatorial; C3 on C11 axial	0.121
3	C1-O2-C3-O4 65°; C10-C11-Si12-C13 -172°; C11-Si12-C15-C16 -156°; Si12-C15-C16-O17 -47°; C15-C16-O17-H46 -163°; O5 on C6 axial; Si12 on C11 axial; C3 on C11 equatorial	0.144
4	C1-O2-C3-O4 64°; C10-C11-Si12-C13 -80°; C11-Si12-C15-C16 157°; Si12-C15-C16-O17 54°; C15-C16-O17-H46 179°; O5 on C6 axial; Si12 on C11 axial; C3 on C11 equatorial	0.145
5	C1-O2-C3-O4 63°; C10-C11-Si12-C13 55°; C11-Si12-C15-C16 119°; Si12-C15-C16-O17 167°; C15-C16-O17-H46 178°	0.219

CO[C@H]1OO[C@@H]2CCCC[C@]12[Si](C)(C)C[C@@H](O)c1ccnnc1

conformer	shape	energy above the lowest (eV)
1	C1-O2-C3-O4 59°; C10-C11-Si12-C13 40°; C11-Si12-C15-C16 -159°; Si12-C15-C16-O17 -53°; C15-C16-O17-H46 -60°; O5 on C6 axial; Si12 on C11 axial; C3 on C11 equatorial	0.000
2	C1-O2-C3-O4 62°; C10-C11-Si12-C13 163°; C11-Si12-C15-C16 166°; Si12-C15-C16-O17 57°; C15-C16-O17-H46 -178°; O5 on C6 axial; Si12 on C11 axial; C3 on C11 equatorial	0.026
3	C1-O2-C3-O4 61°; C10-C11-Si12-C13 -78°; C11-Si12-C15-C16 160°; Si12-C15-C16-O17 -62°; C15-C16-O17-H46 -44°; O5 on C6 axial; Si12 on C11 axial; C3 on C11 equatorial	0.053
4	C1-O2-C3-O4 60°; C10-C11-Si12-C13 -74°; C11-Si12-C15-C16 57°; Si12-C15-C16-O17 56°; C15-C16-O17-H46 -73°; hydrogen bond O17-H···O2 1.89 Å	0.144

CO[C@H]1Oc2cnnnc2CC[C@]1(C=O)/C=N/[C@@]1(C)NC[C@@H](Cl)O1

conformer	shape	energy above the lowest (eV)
1	C1-O2-C3-O4 71°; C12-C13-C14-O15 -6°; C12-C13-C16-N17 108°; C16-N17-C18-C19 112°	0.000
2	C1-O2-C3-O4 73°; C12-C13-C14-O15 -98°; C12-C13-C16-N17 -93°; C16-N17-C18-C19 101°	0.033
3	C1-O2-C3-O4 77°; C12-C13-C14-O15 154°; C12-C13-C16-N17 106°; C16-N17-C18-C19 109°	0.065
4	C1-O2-C3-O4 76°; C12-C13-C14-O15 -44°; C12-C13-C16-N17 -115°; C16-N17-C18-C19 105°	0.097
5	C1-O2-C3-O4 73°; C12-C13-C14-O15 -98°; C12-C13-C16-N17 -101°; C16-N17-C18-C19 112°	0.099